**Vibrations (calculated, gas phase, harmonic)**

Nc1ccc(/C=C/C(=O)O)cc1, C9H9NO2

Frequencies (harmonic, cm-1): 35, 66, 92, 129, 198, 224, 298, 312, 367, 391, 416, 505, 517, 524, 584, 601, 650, 653, 715, 761, 809, 827, 841, 867, 878, 956, 970, 974, 1016, 1031, 1088, 1145, 1155, 1197, 1230, 1286, 1318, 1324, 1348, 1362, 1398, 1474, 1560, 1625, 1654, 1671, 1689, 1792, 3160, 3174, 3174, 3190, 3196, 3211, 3576, 3681, 3780
Zero-point energy: 434.6 kJ/mol
Entropy at 298.15 K (vibrations below 60 cm^-1 counted as 60): 432.0 J/(mol K)
Rotational constants (GHz): 3.620, 0.355, 0.323

Nc1ccc(/C=C\C(=O)O)cc1, C9H9NO2

Frequencies (harmonic, cm-1): 30, 40, 119, 140, 209, 269, 313, 325, 391, 399, 431, 487, 507, 573, 575, 611, 656, 703, 732, 762, 770, 825, 838, 850, 861, 937, 961, 1009, 1017, 1033, 1090, 1148, 1159, 1202, 1216, 1286, 1321, 1333, 1364, 1375, 1466, 1491, 1558, 1617, 1648, 1663, 1678, 1784, 3133, 3169, 3174, 3186, 3198, 3250, 3578, 3684, 3781
Zero-point energy: 436.2 kJ/mol
Entropy at 298.15 K (vibrations below 60 cm^-1 counted as 60): 426.2 J/(mol K)
Rotational constants (GHz): 2.770, 0.439, 0.379

CSc1cc(CO)[nH]n1, C5H8N2OS

Frequencies (harmonic, cm-1): 45, 52, 124, 164, 182, 242, 275, 333, 350, 456, 503, 531, 662, 684, 742, 747, 794, 973, 978, 984, 998, 1034, 1070, 1131, 1170, 1206, 1290, 1351, 1360, 1408, 1418, 1426, 1466, 1486, 1500, 1516, 1608, 3050, 3061, 3104, 3160, 3160, 3266, 3680, 3832
Zero-point energy: 350.3 kJ/mol
Entropy at 298.15 K (vibrations below 60 cm^-1 counted as 60): 406.5 J/(mol K)
Rotational constants (GHz): 4.849, 0.664, 0.600

CCCC(C)(C)c1cc(OC(F)(F)F)c(F)cn1, C12H15F4NO

Frequencies (harmonic, cm-1): 16, 33, 53, 68, 73, 94, 120, 170, 201, 210, 229, 242, 254, 268, 284, 319, 330, 339, 363, 384, 435, 451, 461, 499, 514, 530, 544, 623, 646, 679, 682, 726, 746, 770, 827, 844, 878, 885, 900, 929, 938, 954, 979, 987, 1024, 1069, 1092, 1117, 1148, 1205, 1219, 1222, 1240, 1246, 1262, 1271, 1303, 1312, 1318, 1328, 1342, 1361, 1395, 1401, 1413, 1416, 1427, 1481, 1496, 1499, 1499, 1507, 1511, 1515, 1526, 1539, 1641, 1651, 3019, 3030, 3032, 3034, 3035, 3063, 3084, 3103, 3107, 3109, 3115, 3116, 3132, 3187, 3259
Zero-point energy: 681.3 kJ/mol
Entropy at 298.15 K (vibrations below 60 cm^-1 counted as 60): 564.5 J/(mol K)
Rotational constants (GHz): 0.594, 0.249, 0.221

CCO[C@H](O)Cc1cnc(C#N)c(CO)c1, C11H14N2O3

Frequencies (harmonic, cm-1): 25, 38, 52, 71, 78, 105, 126, 130, 163, 179, 248, 254, 268, 311, 341, 366, 383, 396, 423, 432, 456, 486, 559, 574, 601, 653, 667, 729, 777, 797, 823, 881, 922, 934, 957, 962, 972, 1004, 1066, 1075, 1096, 1135, 1147, 1156, 1191, 1201, 1222, 1239, 1259, 1276, 1300, 1307, 1316, 1357, 1384, 1394, 1410, 1420, 1437, 1444, 1450, 1484, 1489, 1494, 1506, 1510, 1537, 1604, 1643, 2277, 3009, 3034, 3040, 3051, 3069, 3074, 3110, 3122, 3132, 3136, 3172, 3189, 3789, 3817
Zero-point energy: 638.3 kJ/mol
Entropy at 298.15 K (vibrations below 60 cm^-1 counted as 60): 541.1 J/(mol K)
Rotational constants (GHz): 1.027, 0.265, 0.234

CC(C)CNC(=O)[C@H](N)c1ccncc1, C11H17N3O

Frequencies (harmonic, cm-1): 22, 29, 38, 65, 76, 106, 212, 218, 229, 238, 240, 280, 292, 314, 371, 380, 385, 415, 470, 506, 522, 600, 615, 676, 694, 732, 768, 815, 835, 847, 868, 892, 932, 935, 958, 968, 985, 989, 1006, 1008, 1090, 1094, 1108, 1118, 1160, 1166, 1194, 1206, 1224, 1244, 1265, 1288, 1307, 1337, 1344, 1358, 1382, 1387, 1401, 1411, 1425, 1445, 1478, 1495, 1502, 1511, 1519, 1529, 1562, 1610, 1644, 1658, 1746, 3021, 3026, 3038, 3039, 3052, 3095, 3100, 3110, 3112, 3117, 3171, 3176, 3204, 3206, 3503, 3589, 3612
Zero-point energy: 723.2 kJ/mol
Entropy at 298.15 K (vibrations below 60 cm^-1 counted as 60): 517.8 J/(mol K)
Rotational constants (GHz): 0.851, 0.385, 0.336